Relaxed molecules: calculated positions (Å); atoms in the order of the SMILES, hydrogens last

atom,x (Å),y (Å),z (Å)
C1,0.837,-0.965,-2.496
Si2,-0.961,-0.642,-2.127
C3,-1.612,0.785,-3.140
C4,-1.981,-2.177,-2.380
C5,-1.102,-0.122,-0.314
O6,-0.560,-1.210,0.486
S7,-0.607,-1.038,2.057
O8,-1.878,-0.517,2.434
O9,-0.130,-2.274,2.566
C10,0.604,0.208,2.330
C11,1.950,-0.124,2.195
C12,2.908,0.861,2.388
C13,2.519,2.159,2.714
C14,1.173,2.476,2.851
C15,0.202,1.497,2.657
H16,0.972,-1.283,-3.531
H17,1.225,-1.752,-1.850
H18,1.440,-0.070,-2.339
H19,-2.652,1.002,-2.896
H20,-1.563,0.554,-4.205
H21,-1.029,1.691,-2.972
H22,-1.656,-2.969,-1.705
H23,-1.886,-2.545,-3.403
H24,-3.037,-1.985,-2.189
H25,-0.524,0.786,-0.112
H26,-2.133,0.059,-0.008
H27,2.229,-1.140,1.955
H28,3.955,0.618,2.290
H29,3.269,2.922,2.865
H30,0.875,3.481,3.110
H31,-0.850,1.715,2.766

SMILES: C[Si](C)(C)COS(=O)(=O)c1ccccc1

atom,x (Å),y (Å),z (Å)
C1,-2.789,0.057,2.176
C2,-1.739,0.123,2.991
C3,-0.552,-0.792,2.920
C4,-0.438,-1.686,4.148
Cl5,-0.148,-0.709,5.606
O6,-0.625,-1.709,1.834
C7,-0.215,-1.285,0.617
C8,0.100,-0.037,0.250
C9,0.554,0.304,-1.100
C10,0.371,1.611,-1.566
C11,0.763,1.982,-2.843
C12,1.352,1.027,-3.658
N13,1.773,1.407,-5.008
O14,1.553,2.554,-5.370
O15,2.320,0.554,-5.692
C16,1.567,-0.273,-3.227
C17,1.173,-0.626,-1.947
H18,-2.839,-0.668,1.377
H19,-3.621,0.735,2.295
H20,-1.704,0.857,3.786
H21,0.369,-0.207,2.833
H22,0.402,-2.363,4.035
H23,-1.354,-2.248,4.297
H24,-0.186,-2.115,-0.076
H25,-0.035,0.786,0.938
H26,-0.095,2.342,-0.921
H27,0.620,2.984,-3.213
H28,2.049,-0.979,-3.885
H29,1.374,-1.627,-1.594

SMILES: C=C[C@@H](CCl)O/C=C/c1ccc([N+](=O)[O-])cc1

atom,x (Å),y (Å),z (Å)
S1,-3.985,-1.922,0.143
C2,-2.441,-1.384,0.573
C3,-1.374,-0.969,0.961
C4,-0.073,-0.463,1.405
C5,0.660,0.269,0.334
C6,1.023,1.565,0.179
C7,1.706,1.643,-1.079
C8,1.699,0.388,-1.584
O9,1.067,-0.467,-0.735
H10,-3.644,-2.422,-1.050
H11,-0.221,0.222,2.239
H12,0.537,-1.290,1.771
H13,0.825,2.366,0.870
H14,2.138,2.513,-1.539
H15,2.083,-0.048,-2.488

SMILES: SC#CCc1ccco1

atom,x (Å),y (Å),z (Å)
C1,-0.841,1.771,1.139
C2,-0.748,0.951,-0.139
C3,-0.108,-0.420,0.059
C4,-0.081,-1.188,-1.248
O5,0.390,-2.502,-0.981
C6,1.270,-0.367,0.697
Cl7,2.422,0.625,-0.256
H8,-1.355,1.215,1.924
H9,-1.393,2.694,0.970
H10,0.147,2.045,1.508
H11,-0.181,1.504,-0.890
H12,-1.749,0.800,-0.549
H13,-0.724,-0.995,0.761
H14,-1.091,-1.217,-1.667
H15,0.574,-0.677,-1.958
H16,0.532,-2.951,-1.814
H17,1.236,0.077,1.686
H18,1.700,-1.362,0.756

SMILES: CC[C@@H](CO)CCl

atom,x (Å),y (Å),z (Å)
C1,0.683,-2.519,1.304
S2,1.305,-2.974,-0.322
O3,0.855,-4.363,-0.571
C4,0.215,-1.893,-1.247
C5,-0.802,-2.466,-1.997
C6,-1.622,-1.631,-2.751
C7,-1.424,-0.256,-2.740
C8,-0.408,0.320,-1.968
C9,-0.219,1.780,-1.969
C10,0.084,2.555,-0.916
C11,0.189,2.136,0.495
C12,1.231,2.620,1.289
C13,1.355,2.245,2.623
C14,0.405,1.394,3.156
F15,0.509,1.029,4.445
C16,-0.659,0.915,2.412
C17,-0.760,1.291,1.079
C18,0.433,-0.522,-1.239
H19,1.250,-3.095,2.031
H20,-0.373,-2.780,1.345
H21,0.829,-1.451,1.465
H22,-0.920,-3.540,-1.989
H23,-2.413,-2.055,-3.353
H24,-2.065,0.385,-3.331
H25,-0.336,2.268,-2.930
H26,0.261,3.607,-1.106
H27,1.962,3.289,0.856
H28,2.162,2.605,3.241
H29,-1.390,0.269,2.876
H30,-1.587,0.929,0.484
H31,1.254,-0.100,-0.673

SMILES: C[S@@](=O)c1cccc(/C=C\c2ccc(F)cc2)c1

atom,x (Å),y (Å),z (Å)
C1,-3.285,0.315,0.434
S2,-2.018,0.258,-0.837
C3,-0.598,0.055,0.172
N4,-0.671,-0.007,1.436
C5,0.661,-0.029,-0.659
O6,1.763,-0.186,0.234
C7,2.961,-0.288,-0.359
F8,3.253,0.783,-1.103
F9,3.877,-0.410,0.580
F10,3.038,-1.350,-1.168
H11,-3.289,-0.612,0.999
H12,-4.229,0.445,-0.090
H13,-3.104,1.149,1.103
H14,0.260,-0.125,1.832
H15,0.780,0.884,-1.242
H16,0.602,-0.882,-1.334

SMILES: CSC(=N)COC(F)(F)F

atom,x (Å),y (Å),z (Å)
C1,2.850,0.568,-1.267
C2,1.539,0.666,-1.482
C3,0.498,0.749,-0.405
C4,-0.331,2.030,-0.538
C5,0.507,3.296,-0.428
C6,-0.372,-0.510,-0.470
C7,-1.452,-0.626,0.599
C8,-2.263,-1.885,0.523
C9,-2.009,-2.939,-0.252
S10,-0.812,-0.439,2.301
C11,0.394,-1.775,2.338
H12,3.553,0.493,-2.083
H13,3.251,0.565,-0.261
H14,1.169,0.673,-2.504
H15,1.004,0.771,0.565
H16,-1.093,2.043,0.244
H17,-0.861,2.010,-1.496
H18,1.260,3.342,-1.213
H19,1.026,3.327,0.531
H20,-0.118,4.184,-0.502
H21,-0.862,-0.558,-1.448
H22,0.283,-1.383,-0.415
H23,-2.140,0.220,0.523
H24,-3.111,-1.918,1.199
H25,-2.646,-3.811,-0.219
H26,-1.176,-2.964,-0.940
H27,-0.060,-2.705,1.999
H28,1.266,-1.542,1.729
H29,0.704,-1.885,3.374

SMILES: C=C[C@@H](CC)C[C@@H](C=C)SC